**Bond lengths and angles (calculated, gas phase, atoms numbered as in the SMILES, hydrogens last)**

**N#Cc1ccc(C(=O)C(=O)F)cc1**

bond	length (Å)
N1#C2	1.158
C2-C3	1.435
C3:C4	1.394
C4:C5	1.388
C5:C6	1.396
C6-C7	1.484
C7=O8	1.207
C7-C9	1.533
C9=O10	1.183
C9-F11	1.329
C6:C12	1.398
C12:C13	1.383
C13:C3	1.399

angle	value (degrees)
N1-C2-C3	179.9
C2-C3-C4	119.7
C2-C3-C13	119.7
C4-C3-C13	120.6
C3-C4-C5	119.7
C4-C5-C6	119.9
C5-C6-C7	122.9
C5-C6-C12	120.1
C7-C6-C12	117.0
C6-C7-O8	123.5
C6-C7-C9	118.7
O8-C7-C9	117.7
C7-C9-O10	126.6
C7-C9-F11	111.1

**COC(=O)c1coc(SC)n1**

bond	length (Å)
C1-O2	1.432
O2-C3	1.333
C3=O4	1.208
C3-C5	1.471
C5:C6	1.351
C6:O7	1.363
O7:C8	1.360
C8-S9	1.732
S9-C10	1.800
C8:N11	1.291
N11:C5	1.394

angle	value (degrees)
C1-O2-C3	114.1
O2-C3-O4	124.5
O2-C3-C5	112.3
O4-C3-C5	123.1
C3-C5-C6	125.4
C3-C5-N11	125.1
C6-C5-N11	109.5
C5-C6-O7	107.9
C6-O7-C8	104.1
O7-C8-S9	115.9
O7-C8-N11	115.0
S9-C8-N11	129.1
C8-S9-C10	97.5
C8-N11-C5	103.5

**CC(=O)NC/C=C/CCN**

bond	length (Å)
C1-C2	1.510
C2=O3	1.218
C2-N4	1.360
N4-C5	1.451
C5-C6	1.495
C6=C7	1.334
C7-C8	1.496
C8-C9	1.526
C9-N10	1.459

angle	value (degrees)
C1-C2-O3	122.1
C1-C2-N4	115.3
O3-C2-N4	122.6
C2-N4-C5	122.3
N4-C5-C6	110.8
C5-C6-C7	123.6
C6-C7-C8	124.9
C7-C8-C9	111.7
C8-C9-N10	109.7

**CC(=O)NC/C=C\CCN**

bond	length (Å)
C1-C2	1.511
C2=O3	1.221
C2-N4	1.355
N4-C5	1.451
C5-C6	1.507
C6=C7	1.336
C7-C8	1.498
C8-C9	1.528
C9-N10	1.467

angle	value (degrees)
C1-C2-O3	121.8
C1-C2-N4	115.0
O3-C2-N4	123.3
C2-N4-C5	121.7
N4-C5-C6	111.3
C5-C6-C7	124.4
C6-C7-C8	125.3
C7-C8-C9	111.4
C8-C9-N10	110.4

**O=CCNC(=O)CC=O**

bond	length (Å)
O1=C2	1.206
C2-C3	1.500
C3-N4	1.434
N4-C5	1.345
C5=O6	1.221
C5-C7	1.519
C7-C8	1.502
C8=O9	1.208

angle	value (degrees)
O1-C2-C3	123.7
C2-C3-N4	110.6
C3-N4-C5	119.8
N4-C5-O6	122.9
N4-C5-C7	117.8
O6-C5-C7	119.4
C5-C7-C8	121.4
C7-C8-O9	126.5

**C=C[C@@H](OC(=O)CC#CC)c1ccc(F)cc1**

bond	length (Å)
C1=C2	1.330
C2-C3	1.496
C3-O4	1.442
O4-C5	1.343
C5=O6	1.202
C5-C7	1.514
C7-C8	1.462
C8#C9	1.205
C9-C10	1.459
C3-C11	1.510
C11:C12	1.391
C12:C13	1.392
C13:C14	1.381
C14-F15	1.343
C14:C16	1.385
C16:C17	1.388
C17:C11	1.395

angle	value (degrees)
C1-C2-C3	125.6
C2-C3-O4	108.1
C2-C3-C11	112.6
O4-C3-C11	108.9
C3-O4-C5	115.5
O4-C5-O6	124.6
O4-C5-C7	110.4
O6-C5-C7	124.9
C5-C7-C8	109.1
C7-C8-C9	175.9
C8-C9-C10	179.5
C3-C11-C12	120.5
C3-C11-C17	120.0
C12-C11-C17	119.4